Bond dissociation enthalpy by substituent (computed, isolated molecules, 298.15 K, ±1.8 kJ/mol)

substituent: molecule | product | bond dissociation enthalpy (kJ/mol)
formyl: NCCCCC=O | [CH2]CCN + [CH2]C=O | 347
tert-butyl: CC(C)(C)CCCCN | [CH2]C(C)(C)C + [CH2]CCN | 370
acetoxy: CC(=O)OCCCCN | [CH2]OC(C)=O + [CH2]CCN | 375
isopropyl: CC(C)CCCCN | [CH2]C(C)C + [CH2]CCN | 370
methylthio: CSCCCCN | [CH2]SC + [CH2]CCN | 341
methoxymethyl: COCCCCCN | [CH2]COC + [CH2]CCN | 374
bromo: NCCCCBr | [CH2]CCN + [CH2]Br | 378
methylsulfonyl: CS(=O)(=O)CCCCN | [CH2]S(C)(=O)=O + [CH2]CCN | 390
carboxy: NCCCCC(=O)O | [CH2]CCN + [CH2]C(=O)O | 361
chloro: NCCCCCl | [CH2]CCN + [CH2]Cl | 372
cyclobutyl: NCCCCC1CCC1 | [CH2]CCN + [CH2]C1CCC1 | 368
methoxycarbonyl: COC(=O)CCCCN | [CH2]C(=O)OC + [CH2]CCN | 360

isopropyl: CC(C)c1ccc(C=O)nn1 | CC(C)c1c[c]c(C=O)nn1 + [H] | 474
bromo: O=Cc1ccc(Br)nn1 | O=Cc1[c]cc(Br)nn1 + [H] | 477
hydroxymethyl: O=Cc1ccc(CO)nn1 | O=Cc1[c]cc(CO)nn1 + [H] | 478
phenyl: O=Cc1ccc(-c2ccccc2)nn1 | O=Cc1[c]cc(-c2ccccc2)nn1 + [H] | 475
amino: Nc1ccc(C=O)nn1 | Nc1c[c]c(C=O)nn1 + [H] | 476
ethynyl: C#Cc1ccc(C=O)nn1 | C#Cc1c[c]c(C=O)nn1 + [H] | 476
benzyl: O=Cc1ccc(Cc2ccccc2)nn1 | O=Cc1[c]cc(Cc2ccccc2)nn1 + [H] | 475
methylthio: CSc1ccc(C=O)nn1 | CSc1c[c]c(C=O)nn1 + [H] | 476
methoxycarbonyl: COC(=O)c1ccc(C=O)nn1 | COC(=O)c1c[c]c(C=O)nn1 + [H] | 477
nitro: O=Cc1ccc([N+](=O)[O-])nn1 | O=Cc1[c]cc([N+](=O)[O-])nn1 + [H] | 481
methylsulfonyl: CS(=O)(=O)c1ccc(C=O)nn1 | CS(=O)(=O)c1c[c]c(C=O)nn1 + [H] | 479
ethyl: CCc1ccc(C=O)nn1 | CCc1c[c]c(C=O)nn1 + [H] | 474

mercapto: FCCCS | [CH2]F + [CH2]CS | 382
carbamoyl: NC(=O)CCCF | [CH2]CC(N)=O + [CH2]F | 390
acetyl: CC(=O)CCCF | [CH2]CC(C)=O + [CH2]F | 388
diazomethyl: [N-]=[N+]=CCCCF | [CH2]CC=[N+]=[N-] + [CH2]F | 387
peroxycarboxy: O=C(CCCF)OO | [CH2]CC(=O)OO + [CH2]F | 388
chloromethyl: FCCCCCl | [CH2]F + [CH2]CCCl | 387
methylsulfonyl: CS(=O)(=O)CCCF | [CH2]CS(C)(=O)=O + [CH2]F | 381
ethyl: CCCCCF | [CH2]CCC + [CH2]F | 384
fluoro: FCCCF | [CH2]F + [CH2]CF | 389
formyl: O=CCCCF | [CH2]CC=O + [CH2]F | 387
benzyl: FCCCCc1ccccc1 | [CH2]F + [CH2]CCc1ccccc1 | 386
isopropyl: CC(C)CCCF | [CH2]CC(C)C + [CH2]F | 384